## Computed geometry (gas phase, Å, at the energy minimum)

### CC[C@@H](F)C(C)(C)[C@@H]1CCCOC1, C11H21FO

Rotational constants (GHz): 1.204, 0.512, 0.454

34
C11H21FO
H -1.3728 0.8797 1.0145
H 0.3043 -2.6457 -0.8055
H -3.1075 -0.5344 -0.0363
H 2.8357 -0.0219 -1.3253
H 0.0933 4.0369 -0.3888
H 2.1212 1.7780 -0.2318
C 1.8701 -0.4534 1.2620
C -2.4810 -2.3766 0.8386
C -0.3054 -2.2265 -0.0089
H 1.3553 -0.1152 2.1576
C -2.6337 -0.8697 0.8891
C 1.9119 -0.5927 -1.2173
H 1.3495 -0.5103 -2.1474
C 0.4137 3.5570 -1.3108
H 2.0218 -1.5298 1.3300
H -3.2915 -0.5939 1.7155
H -0.8057 1.7984 -1.0509
O -1.6008 -2.7654 -0.2004
H -2.0966 -2.7462 1.7993
H 0.0920 -2.5754 0.9534
H -0.8566 -0.4509 2.0239
C -1.2702 -0.2025 1.0423
C -0.3173 -0.6971 -0.0498
H 2.1919 -1.6364 -1.0878
F 0.6574 2.0066 1.0977
H 1.4584 3.8191 -1.4807
C 0.2423 2.0469 -1.2218
H 0.5325 1.5826 -2.1658
C 1.1046 -0.0874 -0.0126
H -3.4278 -2.8723 0.6349
H -0.1727 3.9678 -2.1306
H -0.7551 -0.4338 -1.0192
C 1.0841 1.4464 -0.1158
H 2.8545 0.0179 1.2483

### CC[C@@H](F)C(C)(C)[C@H]1CCCOC1, C11H21FO

Rotational constants (GHz): 1.356, 0.472, 0.453

34
C11H21FO
C -0.1536 0.8225 -2.0419
C 3.8779 0.0817 -0.3914
C 0.0270 0.8079 -0.5188
H 3.9760 -0.1707 0.6620
H 3.8565 -0.8480 -0.9607
C -1.1599 0.0123 0.0923
F 1.4744 -0.0549 1.1770
H -0.0779 -0.1759 -2.4727
H -1.0044 2.6630 -0.1118
H -0.2617 -1.9255 0.3720
C -1.4135 0.2279 1.5865
H -0.9822 -1.7179 -1.2213
C -1.1148 -1.4964 -0.1614
H 4.7643 0.6377 -0.6918
H 2.6608 1.8353 -0.0874
H 2.5338 1.1417 -1.6966
H -3.5718 -2.1377 2.1756
H -2.0561 0.4024 -0.4054
C 2.6147 0.8953 -0.6376
C 1.3710 0.1436 -0.2097
H 0.5898 1.4546 -2.5251
H 0.3018 2.3237 1.0277
H 1.3839 -0.8555 -0.6534
C -2.6171 -1.7674 1.8077
H -2.3403 -3.2338 0.2641
O -2.6465 -0.3625 1.9714
H -0.5999 -0.1963 2.1811
C -2.3940 -2.1472 0.3556
H -3.2476 -1.8053 -0.2333
C 0.0021 2.2529 -0.0169
H 0.6715 2.8793 -0.6051
H -1.5094 1.2828 1.8286
H -1.1369 1.2223 -2.2899
H -1.8180 -2.1918 2.4306

### CC[C@@H](F)[C@@H]1OCCC[C@@H]1CN, C9H18FNO

Rotational constants (GHz): 1.073, 0.811, 0.577

30
C9H18FNO
C -0.1187 -0.3857 -2.3307
O -1.1729 -0.0856 -1.4229
N -0.2885 2.1365 2.1241
H -0.7414 -2.8551 2.6039
H 0.0976 2.3550 3.0325
H -1.3815 -4.0563 1.4846
H -0.2142 -0.5214 1.7600
C 1.3455 1.2788 -1.2103
C -0.7403 0.3013 -0.1259
H 1.4481 2.7491 1.0170
H 1.9027 2.2101 -1.3308
C -1.1514 -2.0849 0.6226
H -2.1718 -1.7677 0.8465
H 0.1836 1.6195 -2.9948
H -0.8250 2.9464 1.8398
H 1.4036 1.0743 1.5430
H 1.5746 0.5635 -3.2432
H 2.0404 0.5287 -0.8314
C 0.2222 1.4964 -0.1975
C 0.7755 0.8189 -2.5453
H -0.3853 2.3329 -0.5647
H -1.1526 -2.4305 -0.4108
H 0.2928 -3.5233 1.3431
H -0.6125 -0.6834 -3.2537
H 0.4700 -1.2314 -1.9635
C 0.7852 1.8876 1.1604
H -1.6509 0.6354 0.3733
C -0.7201 -3.1958 1.5683
F 1.0487 -1.2458 0.3811
C -0.2634 -0.8673 0.7256

### CC[C@@H](F)[C@@H]1OCCC[C@H]1CN, C9H18FNO

Rotational constants (GHz): 1.285, 0.661, 0.549

30
C9H18FNO
C 0.3650 -0.0427 0.3906
H 0.4563 2.8394 2.4154
H 1.1162 0.0723 1.1751
H 2.2726 -0.9244 -3.2777
C -1.3757 -1.6020 -0.1310
H -1.8101 0.9056 -1.2335
C 2.0384 -1.1776 -1.1436
F 0.2947 0.1604 -2.0169
H -1.1055 0.3808 2.5447
H 0.2554 1.8539 3.6886
H -1.7550 1.9793 2.1866
H -1.6735 -2.6069 0.1620
H 3.5367 -1.8985 -2.5292
C -2.4742 -0.5948 0.1444
H 1.7485 0.9381 -0.8863
H 2.6663 -1.2992 -0.2588
H 3.5348 -0.1487 -2.3245
H -3.3450 -0.8273 -0.4707
H -1.1311 -1.6094 -1.1971
C -1.9656 0.8103 -0.1599
H -2.7067 1.5578 0.1302
H 1.4105 -2.0663 -1.2048
O -0.2138 -1.3165 0.6409
C 1.1505 0.0219 -0.9099
C -0.6493 1.0934 0.5700
N 0.3305 1.8716 2.6812
C -0.8791 1.3320 2.0619
H -0.2077 2.0056 0.1546
C 2.8955 -1.0297 -2.3918
H -2.7795 -0.6783 1.1894